**Computed conformers of C#CN[C@@H](C#C)C(=O)O (isolated molecules, atoms numbered as in the SMILES, hydrogens last, ±0.4 kJ/mol)**

conformer: shape | energy above the lowest (kJ/mol)
- 1: C2-N3-C4-C5 168°; N3-C4-C7-O8 -24°; C4-C7-O9-H14 178° | 0.0
- 2: C2-N3-C4-C5 79°; N3-C4-C7-O8 9°; C4-C7-O9-H14 -178° | 2.6
- 3: C2-N3-C4-C5 178°; N3-C4-C7-O8 139°; C4-C7-O9-H14 -180° | 3.2
- 4: C2-N3-C4-C5 67°; N3-C4-C7-O8 136°; C4-C7-O9-H14 -179° | 4.5
- 5: C2-N3-C4-C5 -53°; N3-C4-C7-O8 17°; C4-C7-O9-H14 -176° | 7.7